Reaction energies, calculated (isolated molecules, 298.15 K, machine-learned potential, ±3 kJ/mol)

| reaction | heat of reaction (kJ/mol) | ΔG (kJ/mol) |
| --- | --- | --- |
| CN(C)c1nnn(C(=O)OC(=O)NC=NO)n1 + O -> CN(C)c1nnn(C(=O)O)n1 + O=C(O)NC=NO | -50 | -58 |
| CN(C)c1nnn(C(=O)OC(=O)NC=NO)n1 + [H][H] -> CN(C)c1nnn(C(=O)OC(=O)NCNO)n1 | -45 | -8 |
| CN(C)c1nnn(C(=O)OC(=O)NC=NO)n1 + ClCl -> CN(CCl)c1nnn(C(=O)OC(=O)NC=NO)n1 + Cl | -127 | -123 |
| CN(C)c1nnn(C(=O)OC(=O)NC=NO)n1 + O -> CN(C)c1nnn(C(=O)OC(=O)O)n1 + NC=NO | 19 | 12 |
| N#CC1CC(CO)C(=O)O1 -> N#CC1CC(C=O)C(=O)O1 + [H][H] | 88 | 50 |
| N#CC1CC(CO)C(=O)O1 + C -> CC1CC(C#N)OC1=O + CO | 29 | 19 |
| N#CC1CC(CO)C(=O)O1 -> C=C1CC(C#N)OC1=O + O | 44 | -4 |
| N#CC1CC(CO)C(=O)O1 + ClCl -> N#CC1(Cl)CC(CO)C(=O)O1 + Cl | -110 | -107 |
| C#Cc1cc(C(N)=O)cc(C(=O)OC)c1 + ClCl -> C#Cc1cc(C(N)=O)cc(C(=O)OCCl)c1 + Cl | -116 | -112 |
| C#Cc1cc(C(N)=O)cc(C(=O)OC)c1 + ClCl -> C#Cc1cc(C(N)=O)cc(C(=O)OC)c1Cl + Cl | -94 | -91 |
| C#Cc1cc(C(N)=O)cc(C(=O)OC)c1 + O -> C#Cc1cc(C(N)=O)cc(C(=O)O)c1 + CO | 22 | 17 |
| C#Cc1cc(C(N)=O)cc(C(=O)OC)c1 + ClCl -> C#Cc1cc(C(N)=O)c(Cl)c(C(=O)OC)c1 + Cl | -86 | -83 |
| CC(=O)NN1CCC(C(N)=O)CC1=O + C -> CC(=O)NN1CCC(C)CC1=O + NC=O | 38 | 25 |
| CC(=O)NN1CCC(C(N)=O)CC1=O + O -> CC(=O)O + NC(=O)C1CCN(N)C(=O)C1 | 17 | 6 |
| CC(=O)NN1CCC(C(N)=O)CC1=O + ClCl -> CC(=O)NN1CC(Cl)C(C(N)=O)CC1=O + Cl | -123 | -120 |
| CC(=O)NN1CCC(C(N)=O)CC1=O + ClCl -> CC(=O)NN1CCC(C(N)=O)C(Cl)C1=O + Cl | -102 | -101 |
| NC(=S)Nc1cccs1 + ClCl -> NC(=S)Nc1ccc(Cl)s1 + Cl | -104 | -102 |
| NC(=S)Nc1cccs1 + ClCl -> NC(=S)Nc1cc(Cl)cs1 + Cl | -112 | -110 |
| NC(=S)Nc1cccs1 + O[N+](=O)[O-] -> NC(=S)Nc1cc([N+](=O)[O-])cs1 + O | -114 | -107 |
| NC(=S)Nc1cccs1 + O[N+](=O)[O-] -> NC(=S)Nc1ccc([N+](=O)[O-])s1 + O | -105 | -96 |
| FC(F)(F)c1cccc(CCC2CC2)c1 + ClCl -> FC(F)(F)c1ccc(Cl)c(CCC2CC2)c1 + Cl | -124 | -121 |
| FC(F)(F)c1cccc(CCC2CC2)c1 + C -> CC1CC1 + CCc1cccc(C(F)(F)F)c1 | 15 | 4 |
| FC(F)(F)c1cccc(CCC2CC2)c1 + C -> CCC1CC1 + Cc1cccc(C(F)(F)F)c1 | 14 | 0 |
| FC(F)(F)c1cccc(CCC2CC2)c1 + [H][H] -> CCCCCc1cccc(C(F)(F)F)c1 | -149 | -115 |
| O=Cc1ccc(Cc2ccccc2)cn1 + CO -> COC(O)c1ccc(Cc2ccccc2)cn1 | -45 | 9 |
| O=Cc1ccc(Cc2ccccc2)cn1 + ClCl -> O=Cc1ncc(Cc2ccccc2)cc1Cl + Cl | -101 | -99 |
| O=Cc1ccc(Cc2ccccc2)cn1 + C#N -> N#CC(O)c1ccc(Cc2ccccc2)cn1 | -51 | -4 |
| O=Cc1ccc(Cc2ccccc2)cn1 + NO -> ON=Cc1ccc(Cc2ccccc2)cn1 + O | -55 | -49 |
| Nc1ccc(C(Nc2ccccc2)C(=O)O)cc1 -> Nc1ccc(CNc2ccccc2)cc1 + O=C=O | -22 | -69 |
| Nc1ccc(C(Nc2ccccc2)C(=O)O)cc1 + ClCl -> Nc1ccc(C(Nc2ccccc2)C(=O)O)cc1Cl + Cl | -126 | -122 |
| Nc1ccc(C(Nc2ccccc2)C(=O)O)cc1 + CN -> CNC(=O)C(Nc1ccccc1)c1ccc(N)cc1 + O | -40 | -36 |
| Nc1ccc(C(Nc2ccccc2)C(=O)O)cc1 + C -> Cc1ccc(N)cc1 + O=C(O)CNc1ccccc1 | 22 | 6 |
| CC(=O)Oc1cccc(C#N)n1 + O -> CC(=O)Oc1cccc(C(N)=O)n1 | -104 | -56 |
| CC(=O)Oc1cccc(C#N)n1 + O[N+](=O)[O-] -> CC(=O)Oc1cc([N+](=O)[O-])cc(C#N)n1 + O | -103 | -98 |
| CC(=O)Oc1cccc(C#N)n1 + ClCl -> CC(=O)Oc1cc(Cl)cc(C#N)n1 + Cl | -115 | -113 |
| CC(=O)Oc1cccc(C#N)n1 + C -> CC + N#Cc1cccc(OC=O)n1 | 44 | 41 |
| COCCC(C)C(C)=O + C -> CC(C)=O + CCCCOC | 19 | 4 |
| COCCC(C)C(C)=O + C#N -> COCCC(C)C(C)(O)C#N | -52 | -2 |
| COCCC(C)C(C)=O + ClCl -> COCCC(CCl)C(C)=O + Cl | -118 | -116 |
| COCCC(C)C(C)=O + NO -> COCCC(C)C(C)=NO + O | -41 | -40 |
| COC1CCC(C(C)C)CC1 + ClCl -> CC(C)C1CCC(OCCl)CC1 + Cl | -138 | -134 |
| COC1CCC(C(C)C)CC1 + C -> CCC + COC1CCC(C)CC1 | 10 | 3 |
| COC1CCC(C(C)C)CC1 + ClCl -> COC1(Cl)CCC(C(C)C)CC1 + Cl | -152 | -146 |
| COC1CCC(C(C)C)CC1 + C -> CC + CCC1CCC(OC)CC1 | 13 | 8 |
| FC(F)(F)c1ccc(S)cn1 + O[N+](=O)[O-] -> O=[N+]([O-])c1nc(C(F)(F)F)ccc1S + O | -103 | -95 |
| FC(F)(F)c1ccc(S)cn1 + ClCl -> FC(F)(F)c1cc(Cl)c(S)cn1 + Cl | -119 | -116 |
| FC(F)(F)c1ccc(S)cn1 + ClCl -> FC(F)(F)c1ncc(S)cc1Cl + Cl | -102 | -99 |